Calculated positions (Å) and forces (eV/Å, ±0.009), a distorted molecule. Atoms in the order of the SMILES, hydrogens last

C=C(C)[C@H](O)[C@@H](O)Cc1ccc(C#N)cc1

Energy above the relaxed shape: 2.933 eV

atom x y z Fx Fy Fz
C1 0.750 -2.492 -0.556 -2.959 -0.848 1.064
C2 -0.354 -2.334 0.218 1.890 1.930 0.180
C3 -1.598 -3.169 0.177 0.757 -0.652 2.411
C4 -0.257 -1.127 1.227 -4.497 -5.758 1.076
O5 -0.342 -1.715 2.587 -2.088 1.730 -1.246
C6 -1.471 -0.277 1.170 -0.062 0.936 0.023
O7 -1.326 0.689 2.195 -1.638 3.703 -5.887
C8 -1.474 0.476 -0.158 -5.452 -0.157 -1.916
C9 -0.340 1.249 -0.617 2.244 3.708 2.850
C10 0.117 2.473 0.242 0.640 -4.021 -4.898
C11 1.287 3.058 -0.215 -1.452 3.153 4.081
C12 1.982 2.644 -1.309 3.556 2.442 0.158
C13 3.214 3.363 -1.709 -5.922 -3.418 1.867
N14 4.138 3.951 -1.907 4.890 3.032 -1.255
C15 1.654 1.542 -1.939 0.261 -2.434 -5.842
C16 0.440 0.941 -1.695 -0.959 -2.817 0.259
H17 0.729 -3.278 -1.251 0.339 -0.934 -0.971
H18 1.599 -1.909 -0.456 1.387 1.113 0.132
H19 -2.441 -2.606 -0.120 -0.889 0.622 -0.748
H20 -1.451 -4.045 -0.457 -0.185 0.087 0.214
H21 -1.874 -3.456 1.271 0.645 0.082 -1.832
H22 0.575 -0.590 1.139 3.434 2.140 -0.563
H23 0.460 -2.105 2.785 2.438 -1.212 0.529
H24 -2.451 -0.827 1.312 1.234 0.348 -0.324
H25 -1.175 0.295 2.951 1.223 -3.350 5.844
H26 -2.389 1.250 -0.042 1.786 -1.614 -0.257
H27 -1.877 -0.258 -1.036 1.100 1.506 2.043
H28 -0.503 2.726 1.028 -0.678 0.777 1.602
H29 1.634 3.970 0.401 -0.332 -1.485 -1.313
H30 2.210 1.261 -2.966 -1.075 0.466 2.717
H31 0.151 -0.005 -2.204 0.359 0.926 0.003